Calculated reaction enthalpies from bond strengths (isolated molecules, 298.15 K, bond dissociation enthalpies in kJ/mol, machine-learned potential, ±2 kJ/mol):

C=Cc1csc(S(C)(=O)=O)n1 + C -> C=CC + CS(=O)(=O)c1nccs1; broken C-C in C=Cc1csc(S(C)(=O)=O)n1 503.9, C-H in C 438.0; formed C-C in C=CC 423.0, C-H in CS(=O)(=O)c1nccs1 478.2; ΔH 941.9 - 901.2 = 40.7 kJ/mol

C=Cc1nc(C(F)(F)F)cs1 + N -> Nc1nc(C(F)(F)F)cs1 + C=C; broken C-C in C=Cc1nc(C(F)(F)F)cs1 494.7, N-H in N 448.6; formed C-N in Nc1nc(C(F)(F)F)cs1 449.8, C-H in C=C 462.1; ΔH 943.3 - 911.9 = 31.4 kJ/mol

C=Cc1nc(C(N)=O)cs1 + CCl -> Cc1nc(C(N)=O)cs1 + C=CCl; broken C-C in C=Cc1nc(C(N)=O)cs1 492.7, C-Cl in CCl 349.7; formed C-C in Cc1nc(C(N)=O)cs1 440.8, C-Cl in C=CCl 396.0; ΔH 842.4 - 836.8 = 5.6 kJ/mol

C=Cc1nc(C=O)cs1 + BrBr -> C=CBr + O=Cc1csc(Br)n1; broken C-C in C=Cc1nc(C=O)cs1 492.3, Br-Br in BrBr 192.5; formed C-Br in C=CBr 333.9, C-Br in O=Cc1csc(Br)n1 328.5; ΔH 684.8 - 662.4 = 22.4 kJ/mol

C=Cc1nc(CN)cs1 + ClCl -> NCl + C=Cc1nc(CCl)cs1; broken N-C in C=Cc1nc(CN)cs1 310.9, Cl-Cl in ClCl 242.0; formed N-Cl in NCl 256.4, C-Cl in C=Cc1nc(CCl)cs1 297.4; ΔH 552.9 - 553.8 = -0.9 kJ/mol

C=Cc1nc(Cl)cs1 + CCl -> C=Cc1nc(C)cs1 + ClCl; broken C-Cl in C=Cc1nc(Cl)cs1 405.8, C-Cl in CCl 349.7; formed C-C in C=Cc1nc(C)cs1 447.8, Cl-Cl in ClCl 242.0; ΔH 755.5 - 689.8 = 65.7 kJ/mol

C=Cc1nc(N(C)C)cs1 + [H][H] -> CNC + C=Cc1nccs1; broken N-C in C=Cc1nc(N(C)C)cs1 418.6, H-H in [H][H] 435.4; formed N-H in CNC 392.6, C-H in C=Cc1nccs1 479.2; ΔH 854.0 - 871.8 = -17.8 kJ/mol